## Conformers (computed, isolated molecules, atoms numbered as in the SMILES, hydrogens last, ±0.004 eV)

### C[C@H]1CC[C@H]([C@@H](N)/C=N\OC(=O)O)[C@H](F)NC1

conformer: shape | relative energy (eV)
1: C4-C5-C6-N7 -47°; C5-C6-N7-H28 54°; C5-C6-C8-N9 73°; C8-N9-O10-C11 180°; N9-O10-C11-O12 179°; hydrogen bond O13-H···N9 1.85 Å | 0.000
2: C4-C5-C6-N7 58°; C5-C6-N7-H28 50°; C5-C6-C8-N9 -71°; C8-N9-O10-C11 -178°; N9-O10-C11-O12 -180°; hydrogen bond O13-H···N9 1.86 Å | 0.156
3: C4-C5-C6-N7 -14°; C5-C6-N7-H28 55°; C5-C6-C8-N9 -62°; C8-N9-O10-C11 177°; N9-O10-C11-O12 -179°; hydrogen bond O13-H···N9 1.86 Å | 0.202
4: C4-C5-C6-N7 69°; C5-C6-N7-H28 52°; C5-C6-C8-N9 -67°; C8-N9-O10-C11 -180°; N9-O10-C11-O12 179° | 0.204
5: C4-C5-C6-N7 51°; C5-C6-N7-H28 -179°; C5-C6-C8-N9 162°; C8-N9-O10-C11 -177°; N9-O10-C11-O12 -179°; hydrogen bond O13-H···N9 1.85 Å | 0.214

### C[C@H]1CC[C@@H]([C@H](N)/C=N\OC(=O)O)[C@H](F)NC1

1: C4-C5-C6-N7 171°; C5-C6-N7-H28 161°; C5-C6-C8-N9 -107°; C8-N9-O10-C11 179°; N9-O10-C11-O12 -1° | 0.000
2: C4-C5-C6-N7 -71°; C5-C6-N7-H28 54°; C5-C6-C8-N9 -109°; C8-N9-O10-C11 -179°; N9-O10-C11-O12 -180°; hydrogen bond O13-H···N9 1.85 Å | 0.002
3: C4-C5-C6-N7 58°; C5-C6-N7-H28 174°; C5-C6-C8-N9 -142°; C8-N9-O10-C11 179°; N9-O10-C11-O12 180°; hydrogen bond N7-H···N16 2.26 Å; hydrogen bond O13-H···N9 1.85 Å | 0.075
4: C4-C5-C6-N7 -159°; C5-C6-N7-H28 -66°; C5-C6-C8-N9 -100°; C8-N9-O10-C11 -179°; N9-O10-C11-O12 -179°; hydrogen bond O13-H···N9 1.86 Å | 0.119
5: C4-C5-C6-N7 55°; C5-C6-N7-H28 -74°; C5-C6-C8-N9 -167°; C8-N9-O10-C11 176°; N9-O10-C11-O12 -2° | 0.123

### C[C@H]1CC[C@H]([C@H](O)[C@H]2CCC[C@H]3CC[C@@H]32)NC1

1: C4-C5-C6-O7 -179°; C5-C6-O7-H28 36°; C5-C6-C8-C9 59°; hydrogen bond O7-H···N16 2.14 Å | 0.000
2: C4-C5-C6-O7 180°; C5-C6-O7-H28 -68°; C5-C6-C8-C9 67° | 0.011
3: C4-C5-C6-O7 -81°; C5-C6-O7-H28 -18°; C5-C6-C8-C9 -72°; hydrogen bond O7-H···N16 2.01 Å | 0.019
4: C4-C5-C6-O7 -53°; C5-C6-O7-H28 -177°; C5-C6-C8-C9 -170° | 0.073

### C[C@H]1CC[C@H]([C@H](O)[C@@H]2CCC[C@H]3CC[C@@H]32)NC1

1: C4-C5-C6-O7 179°; C5-C6-O7-H28 36°; C5-C6-C8-C9 -93°; C1 on C2 equatorial; C6 on C5 equatorial; C6 on C8 axial; C13 on C12 equatorial; C14 on C15 equatorial; hydrogen bond O7-H···N16 2.08 Å | 0.000
2: C4-C5-C6-O7 -175°; C5-C6-O7-H28 33°; C5-C6-C8-C9 -171°; hydrogen bond O7-H···N16 2.08 Å | 0.003
3: C4-C5-C6-O7 -60°; C5-C6-O7-H28 -170°; C5-C6-C8-C9 -52° | 0.036
4: C4-C5-C6-O7 -64°; C5-C6-O7-H28 73°; C5-C6-C8-C9 -50° | 0.095
5: C4-C5-C6-O7 -162°; C5-C6-O7-H28 21°; C5-C6-C8-C9 -59°; hydrogen bond O7-H···N16 1.92 Å | 0.125

### CP(C)c1cccc([C@H](O)[C@@H]2CC[C@H](C)CC2)c1B(O)O

1: C1-P2-C4-C5 15°; C7-C8-C9-O10 -116°; C8-C9-O10-H32 60°; C8-C9-C11-C12 -55°; C8-C18-B19-O20 -49°; C9 on C11 axial; C15 on C14 equatorial; hydrogen bond O20-H···O10 1.83 Å | 0.000
2: C1-P2-C4-C5 -16°; C7-C8-C9-O10 -149°; C8-C9-O10-H32 53°; C8-C9-C11-C12 -59°; C8-C18-B19-O20 -101°; C9 on C11 equatorial; C15 on C14 axial | 0.070
3: C1-P2-C4-C5 47°; C7-C8-C9-O10 -169°; C8-C9-O10-H32 -83°; C8-C9-C11-C12 -173°; C8-C18-B19-O20 85°; C9 on C11 equatorial; C15 on C14 axial; hydrogen bond O10-H···O20 2.23 Å | 0.112
4: C1-P2-C4-C5 -49°; C7-C8-C9-O10 -147°; C8-C9-O10-H32 53°; C8-C9-C11-C12 -59°; C8-C18-B19-O20 -99°; C9 on C11 equatorial; C15 on C14 axial | 0.175
5: C1-P2-C4-C5 59°; C7-C8-C9-O10 57°; C8-C9-O10-H32 51°; C8-C9-C11-C12 -65°; C8-C18-B19-O20 -93°; C9 on C11 axial; C15 on C14 equatorial | 0.204

### CP(C)c1cccc([C@H](O)[C@@H]2CC[C@@H](C)CC2)c1B(O)O

1: C1-P2-C4-C5 -18°; C7-C8-C9-O10 -160°; C8-C9-O10-H32 61°; C8-C9-C11-C12 61°; C8-C18-B19-O20 93°; C9 on C11 equatorial; C15 on C14 equatorial | 0.000
2: C1-P2-C4-C5 -49°; C7-C8-C9-O10 -141°; C8-C9-O10-H32 -166°; C8-C9-C11-C12 -61°; C8-C18-B19-O20 83°; C9 on C11 equatorial; C15 on C14 equatorial | 0.030
3: C1-P2-C4-C5 -55°; C7-C8-C9-O10 -162°; C8-C9-O10-H32 -158°; C8-C9-C11-C12 -174°; C8-C18-B19-O20 -96°; C9 on C11 equatorial; C15 on C14 equatorial | 0.055
4: C1-P2-C4-C5 -147°; C7-C8-C9-O10 29°; C8-C9-O10-H32 177°; C8-C9-C11-C12 -175°; C8-C18-B19-O20 -101°; C9 on C11 equatorial; C15 on C14 equatorial | 0.244
5: C1-P2-C4-C5 -149°; C7-C8-C9-O10 30°; C8-C9-O10-H32 58°; C8-C9-C11-C12 -171°; C8-C18-B19-O20 78°; C9 on C11 equatorial; C15 on C14 equatorial | 0.305